**Electron affinities of radicals, calculated (isolated molecules, 298.15 K, from a machine-learned potential, ±0.5 kcal/mol)**

radical	anion	electron affinity (kcal/mol)
[CH2]C(=O)OC=CC=C=O	[CH2-]C(=O)OC=CC=C=O	52.3